A distorted molecule, calculated positions (Å) and forces (eV/Å, ±0.009). Atoms in the order of the SMILES, hydrogens last

CS(=O)(=O)/C(CCl)=N\O

Energy above the relaxed shape: 1.02 eV

15
positions, forces
C -0.49 1.70 0.66 0.03 0.01 0.00
S -0.97 0.35 -0.36 -0.03 -0.01 -0.01
O -2.16 -0.22 0.21 0.05 0.02 -0.02
O -0.96 0.76 -1.73 -0.01 0.00 -0.01
C 0.33 -0.85 -0.14 0.24 -0.25 0.03
C 1.46 -0.83 -1.11 2.38 -3.13 0.56
Cl 2.53 0.58 -0.82 -0.08 -0.18 -0.03
N 0.37 -1.74 0.79 -0.02 -0.02 0.06
O -0.64 -1.84 1.69 -0.06 0.02 -0.01
H -0.37 1.34 1.68 0.00 0.00 0.00
H 0.44 2.12 0.27 -0.02 -0.01 0.00
H -1.30 2.42 0.59 0.00 0.00 0.00
H 2.24 -1.99 -0.94 -2.65 3.76 -0.57
H 1.10 -0.74 -2.13 0.15 -0.19 -0.04
H -1.40 -1.31 1.38 0.02 -0.02 0.02